**Calculated geometry and vibrations (gas phase, Å, at the energy minimum)**

**N#CC[C@@H]1CC[C@H](C(F)F)CC1, C9H13F2N**

25
N#CC[C@@H]1CC[C@H](C(F)F)CC1
N -2.1269 2.6233 -1.4668
C -0.9864 2.5369 -1.2976
C 0.4489 2.3735 -1.0591
C 0.7658 1.0285 -0.3949
C 0.3657 -0.1446 -1.2846
C 0.6915 -1.4826 -0.6264
C 0.0691 -1.6195 0.7645
C -1.4288 -1.8011 0.6833
F -1.9388 -1.9972 1.9309
F -1.7202 -2.9188 -0.0384
C 0.4383 -0.4221 1.6424
C 0.1114 0.9131 0.9786
H 0.9638 2.4560 -2.0166
H 0.7852 3.1979 -0.4299
H 1.8521 0.9993 -0.2589
H -0.7042 -0.0793 -1.5024
H 0.8802 -0.0742 -2.2452
H 1.7752 -1.5703 -0.5171
H 0.3689 -2.3065 -1.2619
H 0.4386 -2.5343 1.2334
H -1.9742 -0.9719 0.2344
H -0.0629 -0.4988 2.6064
H 1.5125 -0.4675 1.8370
H 0.4459 1.7317 1.6193
H -0.9707 1.0284 0.8697

Harmonic vibrations (cm^-1): 48, 61, 74, 134, 170, 217, 277, 289, 325, 371, 405, 408, 418, 454, 518, 555, 623, 681, 796, 799, 871, 881, 900, 949, 966, 984, 997, 1058, 1081, 1098, 1106, 1118, 1137, 1173, 1184, 1198, 1258, 1272, 1297, 1313, 1340, 1344, 1354, 1365, 1380, 1399, 1399, 1402, 1419, 1462, 1477, 1493, 1500, 1503, 1514, 2296, 3015, 3028, 3031, 3036, 3038, 3058, 3058, 3073, 3076, 3101, 3101, 3104, 3105
Zero-point energy: 555.9 kJ/mol
Entropy at 298.15 K (vibrations below 60 cm^-1 counted as 60): 441.8 J/(mol K)
Rotational constants (GHz): 1.432, 0.569, 0.535

**N#CC[C@@H]1CC[C@H](Cc2ccccc2)CC1, C15H19N**

35
N#CC[C@@H]1CC[C@H](Cc2ccccc2)CC1
N -5.1541 1.8127 -0.2211
C -4.5774 0.8548 0.0738
C -3.8247 -0.3517 0.4162
C -2.5800 -0.5315 -0.4567
C -1.8912 -1.8483 -0.1125
C -0.6386 -2.0554 -0.9597
C 0.3501 -0.8935 -0.8410
C 1.0442 -0.8813 0.5306
C 2.1307 0.1544 0.6209
C 1.9433 1.3394 1.3304
C 2.9370 2.3126 1.3730
C 4.1378 2.1114 0.7034
C 4.3391 0.9308 -0.0052
C 3.3431 -0.0367 -0.0445
C -0.3589 0.4259 -1.1549
C -1.6084 0.6349 -0.3043
H -4.4905 -1.2094 0.3132
H -3.5351 -0.2883 1.4669
H -2.9026 -0.5735 -1.5026
H -2.5818 -2.6813 -0.2624
H -1.6311 -1.8453 0.9506
H -0.9398 -2.1534 -2.0066
H -0.1498 -2.9914 -0.6819
H 1.1351 -1.0389 -1.5886
H 1.4699 -1.8726 0.7058
H 0.3178 -0.7077 1.3257
H 1.0098 1.5022 1.8546
H 2.7724 3.2257 1.9278
H 4.9112 2.8655 0.7345
H 5.2724 0.7635 -0.5244
H 3.5077 -0.9545 -0.5958
H -0.6523 0.4202 -2.2084
H 0.3292 1.2621 -1.0240
H -1.3366 0.7299 0.7522
H -2.0981 1.5687 -0.5853

Harmonic vibrations (cm^-1): 23, 34, 67, 71, 99, 122, 192, 211, 275, 291, 330, 350, 370, 377, 411, 416, 431, 462, 502, 561, 596, 628, 642, 711, 751, 794, 799, 828, 834, 858, 890, 907, 926, 935, 957, 968, 986, 991, 996, 1005, 1019, 1050, 1058, 1089, 1098, 1109, 1119, 1139, 1163, 1172, 1197, 1199, 1208, 1233, 1238, 1287, 1298, 1307, 1314, 1334, 1346, 1357, 1364, 1371, 1384, 1390, 1394, 1399, 1415, 1476, 1485, 1487, 1490, 1498, 1501, 1510, 1533, 1632, 1654, 2295, 3010, 3017, 3018, 3023, 3026, 3033, 3036, 3049, 3064, 3072, 3078, 3083, 3087, 3098, 3165, 3166, 3185, 3195, 3207
Zero-point energy: 806.4 kJ/mol
Entropy at 298.15 K (vibrations below 60 cm^-1 counted as 60): 503.5 J/(mol K)
Rotational constants (GHz): 1.092, 0.252, 0.220

**N#CC[C@@H]1CC[C@H](O)CC1, C8H13NO**

23
N#CC[C@@H]1CC[C@H](O)CC1
N 0.8312 -0.9966 -4.0430
C 1.1588 -0.9947 -2.9340
C 1.5260 -0.9888 -1.5181
C 0.3271 -0.6970 -0.6116
C -0.2615 0.6823 -0.8918
C -1.4362 0.9751 0.0344
C -1.0487 0.8395 1.5019
O -0.0677 1.8075 1.8715
C -0.4344 -0.5215 1.7797
C 0.7415 -0.8086 0.8523
H 1.9609 -1.9586 -1.2746
H 2.2991 -0.2340 -1.3646
H -0.4418 -1.4504 -0.8150
H 0.5188 1.4325 -0.7375
H -0.5791 0.7526 -1.9331
H -2.2529 0.2778 -0.1723
H -1.8256 1.9790 -0.1513
H -1.9385 0.9660 2.1265
H -0.4315 2.6804 1.7114
H -1.2065 -1.2822 1.6399
H -0.1184 -0.5614 2.8218
H 1.1374 -1.8061 1.0544
H 1.5424 -0.0929 1.0531

Harmonic vibrations (cm^-1): 62, 96, 130, 209, 240, 277, 291, 356, 371, 393, 419, 440, 498, 575, 692, 789, 811, 841, 893, 923, 949, 956, 989, 1003, 1059, 1088, 1099, 1114, 1142, 1158, 1202, 1224, 1259, 1281, 1304, 1312, 1347, 1361, 1377, 1390, 1398, 1400, 1416, 1440, 1475, 1480, 1490, 1492, 1505, 2295, 3010, 3012, 3027, 3032, 3034, 3042, 3053, 3069, 3079, 3087, 3098, 3102, 3841
Zero-point energy: 531.1 kJ/mol
Entropy at 298.15 K (vibrations below 60 cm^-1 counted as 60): 404.6 J/(mol K)
Rotational constants (GHz): 2.934, 0.741, 0.668

**N#CC[C@@H]1CC[C@@H](c2ccco2)CC1, C12H15NO**

29
N#CC[C@@H]1CC[C@@H](c2ccco2)CC1
N 1.8690 3.8892 3.0289
C 0.8928 3.4732 2.5696
C -0.3215 2.9121 1.9777
C -0.0985 1.5071 1.4116
C 0.9602 1.5079 0.3135
C 1.1463 0.1194 -0.2865
C -0.1721 -0.4281 -0.8246
C 0.0054 -1.7779 -1.4232
C 1.0534 -2.6359 -1.5194
C 0.5708 -3.7924 -2.2168
C -0.7310 -3.5470 -2.4894
O -1.0974 -2.3248 -2.0138
C -1.2302 -0.4419 0.2836
C -1.4147 0.9468 0.8825
H -1.0991 2.8973 2.7419
H -0.6563 3.5821 1.1837
H 0.2500 0.8640 2.2263
H 0.6488 2.2042 -0.4731
H 1.9081 1.8775 0.7076
H 1.8915 0.1516 -1.0824
H 1.5257 -0.5608 0.4819
H -0.5256 0.2456 -1.6146
H 2.0470 -2.4690 -1.1434
H 1.1204 -4.6790 -2.4772
H -1.5000 -4.1061 -2.9889
H -0.9087 -1.1409 1.0614
H -2.1745 -0.8151 -0.1121
H -2.1579 0.9164 1.6819
H -1.8021 1.6242 0.1135

Harmonic vibrations (cm^-1): 40, 51, 73, 95, 131, 173, 234, 264, 284, 291, 370, 393, 421, 449, 468, 479, 589, 610, 664, 746, 774, 802, 811, 822, 866, 876, 899, 914, 931, 938, 955, 996, 1000, 1030, 1054, 1080, 1094, 1106, 1128, 1140, 1162, 1181, 1212, 1230, 1247, 1261, 1287, 1290, 1305, 1334, 1344, 1350, 1365, 1375, 1395, 1401, 1413, 1430, 1476, 1488, 1494, 1499, 1508, 1553, 1638, 2296, 2998, 3008, 3008, 3024, 3026, 3030, 3052, 3068, 3081, 3084, 3095, 3100, 3258, 3269, 3291
Zero-point energy: 651.8 kJ/mol
Entropy at 298.15 K (vibrations below 60 cm^-1 counted as 60): 466.7 J/(mol K)
Rotational constants (GHz): 2.332, 0.289, 0.266